**Vibrations of CN(C)c1cccc2ccc(CO)cc12, C13H15NO (calculated, gas phase, harmonic)**

Vibrational wavenumbers, cm⁻¹: 44, 75, 88, 123, 152, 179, 214, 231, 279, 308, 313, 338, 338, 367, 405, 449, 467, 493, 526, 565, 580, 610, 687, 709, 745, 762, 809, 849, 854, 897, 904, 926, 963, 979, 987, 988, 1060, 1070, 1078, 1094, 1124, 1162, 1179, 1183, 1198, 1203, 1219, 1238, 1266, 1279, 1345, 1346, 1373, 1411, 1416, 1423, 1444, 1469, 1479, 1492, 1499, 1507, 1514, 1515, 1530, 1547, 1626, 1643, 1676, 2959, 2970, 3025, 3081, 3081, 3092, 3135, 3145, 3174, 3178, 3189, 3193, 3195, 3211, 3833
Zero-point energy: 159.1 kcal/mol
Entropy at 298.15 K (vibrations below 60 cm^-1 counted as 60): 479.0 J/(mol K)
Rotational constants (GHz): 0.917, 0.446, 0.321